Enthalpies of homolysis (calculated, gas phase, 298.15 K, ±0.02 eV)

CC(C=O)C(C)(C)C

bond	radicals formed	enthalpy of homolysis (eV)
C-C	methyl radical ([CH3]) + CC(C)(C)[CH]C=O	3.412
C-C	C[CH]C(C)(C)C + formyl radical ([CH]=O)	3.500
C-C	C[CH]C=O + tert-butyl radical (C[C](C)C)	3.184
C-C	C[C](C)C(C)C=O + methyl radical ([CH3])	3.684
C-H	[CH2]C(C=O)C(C)(C)C + hydrogen atom ([H])	4.381
C-H	C[C](C=O)C(C)(C)C + hydrogen atom ([H])	3.771
C-H	CC([C]=O)C(C)(C)C + hydrogen atom ([H])	3.801
C-H	[CH2]C(C)(C)C(C)C=O + hydrogen atom ([H])	4.422

CC(C=O)C1CCC1

bond	radicals formed	enthalpy of homolysis (eV)
C-C	methyl radical ([CH3]) + O=C[CH]C1CCC1	3.434
C-C	C[CH]C1CCC1 + formyl radical ([CH]=O)	3.545
C-C	C[CH]C=O + [CH]1CCC1	3.458
C-H	[CH2]C(C=O)C1CCC1 + hydrogen atom ([H])	4.410
C-H	C[C](C=O)C1CCC1 + hydrogen atom ([H])	3.743
C-H	CC([C]=O)C1CCC1 + hydrogen atom ([H])	3.854
C-H	CC(C=O)[C]1CCC1 + hydrogen atom ([H])	4.256
C-H	CC(C=O)C1[CH]CC1 + hydrogen atom ([H])	4.355
C-H	CC(C=O)C1C[CH]C1 + hydrogen atom ([H])	4.346

CC(C=O)CBr

bond	radicals formed	enthalpy of homolysis (eV)
C-C	methyl radical ([CH3]) + O=C[CH]CBr	3.476
C-C	C[CH]CBr + formyl radical ([CH]=O)	3.386
C-C	C[CH]C=O + [CH2]Br	3.403
C-Br	[CH2]C(C)C=O + bromine atom ([Br])	3.070
C-H	[CH2]C(C=O)CBr + hydrogen atom ([H])	4.434
C-H	C[C](C=O)CBr + hydrogen atom ([H])	3.731
C-H	CC([C]=O)CBr + hydrogen atom ([H])	3.881
C-H	CC([CH]Br)C=O + hydrogen atom ([H])	4.305